Geometry (calculated, isolated molecules, Å, at the energy minimum)

47
C20H23BrO2Si
C 1.57 2.35 -5.90
C 0.97 0.21 1.20
C 3.37 1.46 2.00
H -4.49 -1.40 -0.36
H 0.05 -2.37 2.60
C 1.13 3.36 -5.05
C 1.79 0.88 0.27
H 0.94 3.95 -2.98
H 3.57 2.02 -0.06
C 2.57 0.78 2.92
C 1.28 3.19 -3.67
C 1.44 0.89 -1.17
C 1.38 0.16 2.54
H -4.85 -2.51 2.48
H -3.50 -2.56 3.61
C -0.45 -1.50 3.04
H 0.68 4.25 -5.44
C 2.97 1.51 0.67
C 0.57 -0.54 3.61
O 0.73 0.11 -1.74
H 2.88 0.73 3.96
H -3.90 0.13 0.27
O 2.05 1.93 -1.82
C -1.26 -0.80 1.95
H 2.48 0.42 -6.10
C 2.15 1.19 -5.41
H 2.75 0.13 -3.64
C -0.33 -0.44 0.78
H -2.94 -0.78 -0.90
H -0.85 0.21 0.08
H -1.09 -1.87 3.84
Si -2.75 -1.79 1.37
H -1.51 -3.40 -0.06
C 2.30 1.03 -4.04
H -3.06 -4.06 0.45
C -3.95 -1.98 2.79
C -3.60 -0.88 -0.03
Br 1.36 2.57 -7.77
H -0.09 -1.34 0.21
H 4.28 1.93 2.31
H 1.26 -1.05 4.28
H -1.70 -4.03 1.57
H 0.06 0.22 4.21
C -2.20 -3.47 0.78
H -4.25 -1.01 3.19
H -1.65 0.14 2.37
C 1.86 2.03 -3.19

Structure: C[Si](C)(C)[C@H]1CCc2cccc(C(=O)Oc3ccc(Br)cc3)c2C1

34
C13H20Si
C 0.82 1.78 2.58
H -0.50 -1.91 3.42
C 0.42 0.07 -4.34
C 2.40 -0.82 2.33
C -1.46 0.25 0.42
C -0.07 -0.37 0.58
C -1.76 -0.15 -3.35
H -3.04 0.33 -1.05
H 1.76 -0.44 -0.59
H 2.04 0.23 -2.95
H 2.37 -1.88 2.10
H 1.05 0.13 -5.21
C -0.37 -0.84 3.59
H -2.41 -1.27 -0.75
C -0.96 -0.07 -4.48
H -1.41 -0.11 -5.47
C -2.12 -0.22 -0.87
H -1.36 1.34 0.40
H 0.08 -0.71 4.58
C -1.21 -0.10 -2.07
C 0.97 0.12 -3.07
H -0.16 2.26 2.57
H 2.85 -0.70 3.32
H 1.44 2.28 1.83
C 0.82 0.12 -0.56
H 1.26 1.98 3.56
H -0.18 -1.46 0.48
C 0.17 0.04 -1.92
H -2.10 0.01 1.27
H -2.83 -0.26 -3.46
H 1.10 1.17 -0.38
Si 0.70 -0.06 2.27
H -1.37 -0.39 3.62
H 3.07 -0.35 1.61

Structure: C[Si](C)(C)[C@H]1CCc2ccccc2C1

36
C11H20N4Si
N 0.39 -2.84 -0.31
H 1.48 -0.30 2.39
C -1.50 -2.28 -2.08
C -0.58 0.49 0.95
H -2.25 -2.12 -2.85
C -0.38 -1.77 -0.10
H -2.63 -0.09 1.24
C -1.38 -1.42 -1.01
H 2.52 2.98 0.33
H 2.72 1.38 1.06
H 0.17 3.84 -1.12
C -2.05 0.47 0.51
H -1.92 0.52 -1.65
C -2.22 -0.18 -0.86
H -0.89 3.61 0.27
Si 0.53 1.60 -0.13
H 0.36 0.50 -2.37
N -0.73 -3.35 -2.26
H -2.47 1.48 0.48
N 0.22 -3.61 -1.37
C 1.16 0.76 -1.68
C 2.00 2.18 0.87
H 2.01 -0.96 0.85
H -0.54 0.97 1.93
H 2.38 -2.39 2.84
H -3.26 -0.42 -1.06
H -1.29 2.87 -1.28
C -0.12 -0.96 1.15
H 1.47 -3.12 1.70
H -0.76 -1.40 1.93
C 1.30 -1.10 1.67
H 1.69 2.59 1.84
H 1.83 1.44 -2.21
H 1.72 -0.14 -1.46
N 1.48 -2.37 2.38
C -0.47 3.11 -0.61

Structure: C[Si](C)(C)[C@H]1CCc2cnnnc2[C@H]1CN